Calculated positions (Å), molecules relaxed and distorted. Atoms in the order of the SMILES, hydrogens last

**C=C[C@H](C#N)C[C@H](C=C)OC**

Relaxed:
Positions:
C1 3.692 0.130 -1.454
C2 2.498 -0.455 -1.408
C3 1.216 0.200 -0.969
C4 1.403 1.623 -0.672
N5 1.538 2.741 -0.409
C6 0.613 -0.523 0.245
C7 -0.729 0.055 0.672
C8 -1.237 -0.656 1.896
C9 -2.260 -1.506 1.898
O10 -1.599 -0.060 -0.434
C11 -2.670 0.866 -0.382
H12 3.827 1.167 -1.180
H13 4.564 -0.424 -1.771
H14 2.391 -1.495 -1.688
H15 0.484 0.140 -1.779
H16 0.469 -1.572 -0.017
H17 1.313 -0.480 1.080
H18 -0.593 1.118 0.914
H19 -0.694 -0.453 2.813
H20 -2.569 -2.005 2.805
H21 -2.806 -1.718 0.989
H22 -2.294 1.891 -0.418
H23 -3.293 0.680 -1.253
H24 -3.266 0.735 0.523

10.6 kcal/mol higher:
Positions:
C1 3.695 0.146 -1.438
C2 2.494 -0.413 -1.386
C3 1.247 0.226 -0.978
C4 1.389 1.595 -0.663
N5 1.546 2.742 -0.378
C6 0.595 -0.529 0.257
C7 -0.695 0.049 0.668
C8 -1.260 -0.661 1.877
C9 -2.257 -1.462 1.879
O10 -1.622 -0.046 -0.444
C11 -2.672 0.863 -0.417
H12 3.830 1.170 -1.162
H13 4.558 -0.428 -1.767
H14 2.411 -1.482 -1.688
H15 0.476 0.159 -1.760
H16 0.479 -1.576 -0.034
H17 1.331 -0.477 1.073
H18 -0.602 1.090 0.933
H19 -0.709 -0.462 2.808
H20 -2.570 -1.992 2.795
H21 -2.835 -1.758 0.988
H22 -2.277 1.909 -0.392
H23 -3.309 0.667 -1.258
H24 -3.282 0.744 0.517

**C=C(C)c1ccc(C(C)C)o1**

Relaxed:
Positions:
C1 -1.223 2.339 1.371
C2 -0.898 1.185 1.969
C3 -1.119 0.945 3.433
C4 -0.304 0.082 1.235
C5 0.102 -1.159 1.625
C6 0.613 -1.806 0.456
C7 0.484 -0.917 -0.563
C8 0.821 -0.964 -2.012
C9 1.855 0.103 -2.371
C10 -0.432 -0.816 -2.874
O11 -0.075 0.239 -0.103
H12 -1.664 3.146 1.938
H13 -1.055 2.490 0.315
H14 -1.785 0.097 3.593
H15 -1.559 1.823 3.900
H16 -0.177 0.721 3.936
H17 0.042 -1.557 2.622
H18 1.022 -2.798 0.379
H19 1.256 -1.950 -2.188
H20 2.124 0.032 -3.424
H21 1.449 1.098 -2.189
H22 2.759 -0.009 -1.774
H23 -0.177 -0.892 -3.931
H24 -0.895 0.156 -2.704
H25 -1.164 -1.587 -2.638

18.2 kcal/mol higher:
Positions:
C1 -1.198 2.315 1.367
C2 -0.914 1.208 2.002
C3 -1.115 0.895 3.400
C4 -0.359 0.080 1.249
C5 0.099 -1.123 1.633
C6 0.604 -1.822 0.428
C7 0.471 -0.914 -0.576
C8 0.814 -1.001 -2.068
C9 1.864 0.136 -2.409
C10 -0.420 -0.769 -2.897
O11 -0.039 0.271 -0.072
H12 -1.653 3.169 1.915
H13 -1.028 2.395 0.394
H14 -1.788 0.052 3.576
H15 -1.565 1.816 3.845
H16 -0.157 0.761 3.963
H17 0.126 -1.573 2.656
H18 1.027 -2.823 0.393
H19 1.281 -1.954 -2.284
H20 2.112 0.052 -3.447
H21 1.429 1.099 -2.145
H22 2.765 -0.066 -1.872
H23 -0.282 -0.943 -3.950
H24 -0.906 0.180 -2.721
H25 -1.151 -1.588 -2.684